Conformers (computed, isolated molecules, atoms numbered as in the SMILES, hydrogens last, ±0.4 kJ/mol):

COC[C@](N)(C#N)C1CCC1:

conformer	shape	energy above the lowest (kJ/mol)
1	C1-O2-C3-C4 179°; O2-C3-C4-N5 57°; C3-C4-N5-H17 -169°; C3-C4-C8-C9 -173°	0.00
2	C1-O2-C3-C4 178°; O2-C3-C4-N5 -63°; C3-C4-N5-H17 57°; C3-C4-C8-C9 172°	1.70
3	C1-O2-C3-C4 178°; O2-C3-C4-N5 59°; C3-C4-N5-H17 -57°; C3-C4-C8-C9 174°	2.36
4	C1-O2-C3-C4 -176°; O2-C3-C4-N5 179°; C3-C4-N5-H17 174°; C3-C4-C8-C9 73°	3.04
5	C1-O2-C3-C4 179°; O2-C3-C4-N5 60°; C3-C4-N5-H17 -173°; C3-C4-C8-C9 59°	6.41

O=C(O[C@H]1COCC[C@H]2CCCC[C@@H]2C1)[C@H]1CS[C@H]2CCCC[C@@H]21:

conformer	shape	energy above the lowest (kJ/mol)
1	O1-C2-O3-C4 -3°; C2-O3-C4-C5 156°; O1-C2-C16-C17 -33°	0.00
2	O1-C2-O3-C4 1°; C2-O3-C4-C5 80°; O1-C2-C16-C17 -58°	0.81
3	O1-C2-O3-C4 3°; C2-O3-C4-C5 78°; O1-C2-C16-C17 -105°	1.07
4	O1-C2-O3-C4 3°; C2-O3-C4-C5 79°; O1-C2-C16-C17 -94°; C8 on C9 equatorial; C15 on C14 equatorial; S18 on C19 equatorial; C16 on C24 equatorial	1.66
5	O1-C2-O3-C4 0°; C2-O3-C4-C5 89°; O1-C2-C16-C17 129°	6.11

O=C(O[C@H]1COCC[C@H]2CCCC[C@@H]2C1)[C@H]1CS[C@@H]2CCCC[C@@H]21:

conformer	shape	energy above the lowest (kJ/mol)
1	O1-C2-O3-C4 -1°; C2-O3-C4-C5 150°; O1-C2-C16-C17 -53°	0.00
2	O1-C2-O3-C4 -2°; C2-O3-C4-C5 152°; O1-C2-C16-C17 -45°	7.92
3	O1-C2-O3-C4 -1°; C2-O3-C4-C5 156°; O1-C2-C16-C17 -144°	8.44
4	O1-C2-O3-C4 -2°; C2-O3-C4-C5 86°; O1-C2-C16-C17 -51°	8.73
5	O1-C2-O3-C4 2°; C2-O3-C4-C5 82°; O1-C2-C16-C17 -95°	10.58

CC1([C@H](CCO)CCO[C@](F)(Sc2nnns2)C(F)F)CCCC1:

conformer	shape	energy above the lowest (kJ/mol)
1	C1-C2-C3-C4 51°; C2-C3-C4-C5 66°; C3-C4-C5-O6 179°; C4-C5-O6-H33 -52°; C2-C3-C7-C8 -150°	0.00
2	C1-C2-C3-C4 61°; C2-C3-C4-C5 133°; C3-C4-C5-O6 179°; C4-C5-O6-H33 -180°; C2-C3-C7-C8 -176°	1.00
3	C1-C2-C3-C4 37°; C2-C3-C4-C5 66°; C3-C4-C5-O6 55°; C4-C5-O6-H33 174°; C2-C3-C7-C8 64°	10.10
4	C1-C2-C3-C4 -54°; C2-C3-C4-C5 105°; C3-C4-C5-O6 177°; C4-C5-O6-H33 65°; C2-C3-C7-C8 -161°	15.36
5	C1-C2-C3-C4 36°; C2-C3-C4-C5 62°; C3-C4-C5-O6 176°; C4-C5-O6-H33 61°; C2-C3-C7-C8 78°	19.20